Computed conformers (gas phase, atoms numbered as in the SMILES, hydrogens last, ±0.4 kJ/mol)

CC#CCN(C)/C=C/N(C)C

conformer	shape	ΔE (kJ/mol)
1	C3-C4-N5-C6 -64°; C4-N5-C7-C8 -141°; C7-C8-N9-C10 -140°	0.0
2	C3-C4-N5-C6 -64°; C4-N5-C7-C8 -137°; C7-C8-N9-C10 2°	0.4
3	C3-C4-N5-C6 -64°; C4-N5-C7-C8 0°; C7-C8-N9-C10 -135°	2.8
4	C3-C4-N5-C6 -64°; C4-N5-C7-C8 0°; C7-C8-N9-C10 -135°	3.0

CC#CCN(C)/C=C\N(C)C

conformer	shape	ΔE (kJ/mol)
1	C3-C4-N5-C6 -61°; C4-N5-C7-C8 55°; C7-C8-N9-C10 -175°	0.0
2	C3-C4-N5-C6 61°; C4-N5-C7-C8 -56°; C7-C8-N9-C10 -55°	0.1
3	C3-C4-N5-C6 64°; C4-N5-C7-C8 -173°; C7-C8-N9-C10 -176°	0.5
4	C3-C4-N5-C6 -65°; C4-N5-C7-C8 -55°; C7-C8-N9-C10 176°	0.5
5	C3-C4-N5-C6 171°; C4-N5-C7-C8 177°; C7-C8-N9-C10 177°	4.9